# Acidities (computed, gas phase, 298.15 K, ±2 kJ/mol)

## CC(=O)N1CCC(C)C1

{"ion_formed": "[CH2-]C(=O)N1CCC(C)C1", "atom": "C", "deprotonation_enthalpy_kj_per_mol": 1582}

## CN(C)CNCC#N

{"ion_formed": "CN(C)C[N-]CC#N", "atom": "N", "deprotonation_enthalpy_kj_per_mol": 1548}
{"ion_formed": "CN(C)CN[CH-]C#N", "atom": "C", "deprotonation_enthalpy_kj_per_mol": 1553}

## CC(C)c1ccc2cccc(O)c2c1

{"ion_formed": "CC(C)c1ccc2cccc([O-])c2c1", "atom": "O", "deprotonation_enthalpy_kj_per_mol": 1434}

## CSc1nc2ccc(CN)cc2[nH]1

{"ion_formed": "CSc1nc2ccc(CN)cc2[n-]1", "atom": "N", "deprotonation_enthalpy_kj_per_mol": 1403}
{"ion_formed": "CSc1nc2ccc(C[NH-])cc2[nH]1", "atom": "N", "deprotonation_enthalpy_kj_per_mol": 1622}

## CN(C)c1cc(O)on1

{"ion_formed": "CN(C)c1cc([O-])on1", "atom": "O", "deprotonation_enthalpy_kj_per_mol": 1387}

## CC(=O)Nc1cccc(C(=O)NCCl)c1

{"ion_formed": "CC(=O)[N-]c1cccc(C(=O)NCCl)c1", "atom": "N", "deprotonation_enthalpy_kj_per_mol": 1415}
{"ion_formed": "CC(=O)Nc1cccc(C(=O)[N-]CCl)c1", "atom": "N", "deprotonation_enthalpy_kj_per_mol": 1422}
{"ion_formed": "[CH2-]C(=O)Nc1cccc(C(=O)NCCl)c1", "atom": "C", "deprotonation_enthalpy_kj_per_mol": 1498}